Calculated geometry (gas phase, Å, at the energy minimum)

21
C6H11BO2S
H 0.19 1.48 -2.93
H 1.38 -0.06 0.06
H -2.16 0.57 -0.54
H 0.35 -2.48 -1.53
C 0.17 -0.31 -1.67
C 0.54 1.11 -1.97
C 0.51 -0.64 -0.25
B -0.11 -0.21 2.18
H -0.86 -0.52 -1.91
C -1.38 0.84 0.18
C -0.65 -0.44 0.71
H -1.35 -1.27 0.67
H 0.67 1.52 1.77
O 0.58 0.92 2.51
C 0.91 -1.58 -1.35
S -0.28 2.10 -0.61
H 1.61 1.29 -1.87
H 0.08 -0.90 3.97
H 1.98 -1.67 -1.52
H -1.86 1.41 0.98
O -0.32 -1.16 3.13
SMILES: OB(O)[C@H]1CSC[C@H]2C[C@@H]21

15
C3H7BO3S
B -1.24 -0.72 0.93
C 0.11 -0.10 0.36
H -2.22 0.84 0.45
C 1.00 1.76 -0.65
H -0.22 -1.12 -1.55
S 1.60 0.45 -1.78
O -0.14 1.25 -0.01
H 0.72 2.64 -1.21
C 0.61 -0.80 -0.91
O -2.39 -0.02 0.85
H 0.92 -0.12 1.10
H -0.45 -2.41 1.53
O -1.30 -1.96 1.49
H 1.78 1.99 0.08
H 1.23 -1.67 -0.68
SMILES: OB(O)[C@H]1CSCO1

16
C5H6BNO2S
C -0.02 0.74 -0.72
C 0.89 0.62 1.19
S 2.23 1.50 -1.51
H -1.33 0.93 1.06
H -1.80 -2.60 1.85
H 0.07 -1.82 -0.79
H 0.92 1.45 1.89
C -0.56 0.28 0.64
C -0.11 0.97 -2.11
O -1.69 -1.64 1.83
N 1.03 1.39 -2.65
B -0.92 -1.25 0.78
C 1.24 0.98 -0.24
O -0.44 -2.19 -0.08
H -0.97 0.87 -2.75
H 1.44 -0.23 1.60
SMILES: OB(O)[C@H]1Cc2sncc21

28
C8H12BFN2O3S
H 0.27 1.65 -1.43
H 3.61 -4.64 2.53
C -0.56 1.47 1.24
H -1.27 3.40 -1.06
C -0.75 1.36 -1.14
H 1.47 0.08 -0.02
H -1.45 -0.70 -3.71
S 1.63 -3.19 2.66
H 2.77 -1.90 -0.50
H -0.82 1.06 2.22
B -1.52 0.66 -2.33
C 3.09 -3.86 2.00
H -1.56 -0.13 0.21
O -0.88 -0.31 -3.04
H 0.46 -1.12 -0.87
C 2.59 -2.40 0.43
C 1.54 -2.16 1.28
H -1.27 3.55 1.18
C -0.64 0.46 0.10
C 0.53 -0.49 0.01
N 3.47 -3.37 0.86
H -3.08 1.66 -1.96
F -2.79 2.27 1.27
H 0.46 1.87 1.29
N -1.51 2.52 -0.63
C -1.50 2.56 0.80
O 0.52 -1.29 1.19
O -2.81 0.98 -2.59
SMILES: OB(O)[C@H]1N[C@@H](F)C[C@@H]1COc1cncs1